# Computed electron affinities of radicals (isolated molecules, 298.15 K, ±0.02 eV)

{"radical": "[NH]CNC(=O)C(CS)Cc1ccccc1", "anion": "[NH-]CNC(=O)C(CS)Cc1ccccc1", "electron_affinity_ev": 1.564}
{"radical": "NCNC(=O)[C](CS)Cc1ccccc1", "anion": "NCNC(=O)[C-](CS)Cc1ccccc1", "electron_affinity_ev": 1.972}
{"radical": "C=C(C)C([O])(O)COC", "anion": "C=C(C)C([O-])(O)COC", "electron_affinity_ev": 2.679}
{"radical": "NCNC(=O)C(C[S])Cc1ccccc1", "anion": "NCNC(=O)C(C[S-])Cc1ccccc1", "electron_affinity_ev": 2.708}
{"radical": "CSCNC(=O)[CH]C(F)(F)F", "anion": "CSCNC(=O)[CH-]C(F)(F)F", "electron_affinity_ev": 2.771}
{"radical": "NC[N]C(=O)C(CS)Cc1ccccc1", "anion": "NC[N-]C(=O)C(CS)Cc1ccccc1", "electron_affinity_ev": 3.279}
{"radical": "CSC[N]C(=O)CC(F)(F)F", "anion": "CSC[N-]C(=O)CC(F)(F)F", "electron_affinity_ev": 3.362}
{"radical": "[O]P(=O)(O)CCC[N+](=O)[O-]", "anion": "O=[N+]([O-])CCCP(=O)([O-])O", "electron_affinity_ev": 4.649}